# Bond strengths, calculated (gas phase, 298.15 K, some bonds left out, machine-learned potential, ±0.02 eV)

## CSCBr

| bond | radicals formed | bond dissociation enthalpy (eV) |
| --- | --- | --- |
| C-H | [CH2]SCBr + hydrogen atom, [H] | 4.130 |
| C-H | CS[CH]Br + hydrogen atom, [H] | 4.041 |
| C-S | methyl radical, [CH3] + [S]CBr | 3.281 |
| C-S | C[S] + [CH2]Br | 3.139 |
| C-Br | [CH2]SC + bromine atom, [Br] | 2.716 |

## CC(C)(C)CC(=O)Cl

| bond | radicals formed | bond dissociation enthalpy (eV) |
| --- | --- | --- |
| C-H | [CH2]C(C)(C)CC(=O)Cl + hydrogen atom, [H] | 4.443 |
| C-H | CC(C)(C)[CH]C(=O)Cl + hydrogen atom, [H] | 4.060 |
| C-C | [CH2]C(C)(C)C + O=[C]Cl | 3.794 |
| C-C | methyl radical, [CH3] + C[C](C)CC(=O)Cl | 3.745 |
| C-Cl | CC(C)(C)C[C]=O + chlorine atom, [Cl] | 3.646 |
| C-C | tert-butyl radical, C[C](C)C + [CH2]C(=O)Cl | 3.590 |

## O=CCOc1cccc(C=O)c1

| bond | radicals formed | bond dissociation enthalpy (eV) |
| --- | --- | --- |
| C-H | O=CCOc1[c]c(C=O)ccc1 + hydrogen atom, [H] | 4.996 |
| C-H | O=CCOc1cc[c]c(C=O)c1 + hydrogen atom, [H] | 4.965 |
| C-H | O=CCOc1[c]ccc(C=O)c1 + hydrogen atom, [H] | 4.929 |
| C-H | O=CCOc1c[c]cc(C=O)c1 + hydrogen atom, [H] | 4.908 |
| C-O | [O]CC=O + O=Cc1c[c]ccc1 | 4.422 |
| C-C | O=CCOc1c[c]ccc1 + formyl radical, [CH]=O | 4.307 |
| C-H | O=[C]c1cccc(OCC=O)c1 + hydrogen atom, [H] | 3.963 |
| C-H | O=[C]COc1cccc(C=O)c1 + hydrogen atom, [H] | 3.907 |
| C-H | O=C[CH]Oc1cccc(C=O)c1 + hydrogen atom, [H] | 3.719 |
| C-C | formyl radical, [CH]=O + [CH2]Oc1cccc(C=O)c1 | 3.438 |
| C-O | [CH2]C=O + [O]c1cccc(C=O)c1 | 2.556 |

## NC=CCC(N)=O

| bond | radicals formed | bond dissociation enthalpy (eV) |
| --- | --- | --- |
| N-H | [NH]C(=O)CC=CN + hydrogen atom, [H] | 4.884 |
| C-H | NC=[C]CC(N)=O + hydrogen atom, [H] | 4.856 |
| C-H | N[C]=CCC(N)=O + hydrogen atom, [H] | 4.649 |
| C-N | amino radical, [NH2] + [CH]=CCC(N)=O | 4.555 |
| C-C | [CH]=CN + [CH2]C(N)=O | 4.393 |
| C-N | NC=CC[C]=O + amino radical, [NH2] | 4.318 |
| N-H | [NH]C=CCC(N)=O + hydrogen atom, [H] | 3.751 |
| C-H | NC=C[CH]C(N)=O + hydrogen atom, [H] | 3.316 |
| C-C | [CH2]C=CN + N[C]=O | 3.138 |

## CC#CC(=S)CC(=O)O

| bond | radicals formed | bond dissociation enthalpy (eV) |
| --- | --- | --- |
| C-C | methyl radical, [CH3] + [C]#CC(=S)CC(=O)O | 5.319 |
| C-C | [C]#CC + O=C(O)C[C]=S | 5.222 |
| O-H | CC#CC(=S)CC([O])=O + hydrogen atom, [H] | 4.770 |
| C-O | CC#CC(=S)C[C]=O + hydroxyl radical, [OH] | 4.679 |
| C-H | [CH2]C#CC(=S)CC(=O)O + hydrogen atom, [H] | 3.767 |
| C-H | CC#CC(=S)[CH]C(=O)O + hydrogen atom, [H] | 3.600 |
| C-C | [CH2]C(=S)C#CC + O=[C]O | 3.169 |
| C-C | CC#C[C]=S + [CH2]C(=O)O | 3.085 |

## FC(F)(F)OC1CCC2COCSC2C1

| bond | radicals formed | bond dissociation enthalpy (eV) |
| --- | --- | --- |
| C-F | fluorine atom, [F] + F[C](F)OC1CCC2COCSC2C1 | 5.546 |
| C-O | F[C](F)F + [O]C1CCC2COCSC2C1 | 4.589 |
| C-H | FC(F)(F)OC1[CH]C2SCOCC2CC1 + hydrogen atom, [H] | 4.512 |
| C-H | FC(F)(F)OC1C[CH]C2COCSC2C1 + hydrogen atom, [H] | 4.483 |
| C-H | FC(F)(F)OC1[CH]CC2COCSC2C1 + hydrogen atom, [H] | 4.449 |
| C-O | [O]C(F)(F)F + [CH]1CCC2COCSC2C1 | 4.393 |
| C-H | FC(F)(F)OC1CC[C]2COCSC2C1 + hydrogen atom, [H] | 4.344 |
| C-H | FC(F)(F)O[C]1CCC2COCSC2C1 + hydrogen atom, [H] | 4.292 |
| C-H | FC(F)(F)OC1CCC2[CH]OCSC2C1 + hydrogen atom, [H] | 4.197 |
| C-H | FC(F)(F)OC1CCC2COCS[C]2C1 + hydrogen atom, [H] | 4.091 |
| C-H | FC(F)(F)OC1CCC2CO[CH]SC2C1 + hydrogen atom, [H] | 4.008 |

## CNC1CCNC(Cl)C1

| bond | radicals formed | bond dissociation enthalpy (eV) |
| --- | --- | --- |
| C-H | CNC1[CH]CNC(Cl)C1 + hydrogen atom, [H] | 4.225 |
| N-H | CNC1CC[N]C(Cl)C1 + hydrogen atom, [H] | 4.146 |
| C-H | [CH2]NC1CCNC(Cl)C1 + hydrogen atom, [H] | 4.058 |
| C-H | CNC1CCN[C](Cl)C1 + hydrogen atom, [H] | 3.923 |
| N-H | C[N]C1CCNC(Cl)C1 + hydrogen atom, [H] | 3.912 |
| C-H | CNC1C[CH]NC(Cl)C1 + hydrogen atom, [H] | 3.866 |
| C-H | CN[C]1CCNC(Cl)C1 + hydrogen atom, [H] | 3.784 |
| C-Cl | CNC1C[CH]NCC1 + chlorine atom, [Cl] | 3.421 |
| C-N | C[NH] + ClC1C[CH]CCN1 | 3.419 |
| C-N | methyl radical, [CH3] + [NH]C1CCNC(Cl)C1 | 3.341 |

## CC(C)(C)c1cscc1S

| bond | radicals formed | bond dissociation enthalpy (eV) |
| --- | --- | --- |
| C-H | CC(C)(C)c1cs[c]c1S + hydrogen atom, [H] | 5.102 |
| C-H | CC(C)(C)c1[c]scc1S + hydrogen atom, [H] | 5.037 |
| C-C | tert-butyl radical, C[C](C)C + Sc1[c]csc1 | 4.402 |
| C-H | [CH2]C(C)(C)c1cscc1S + hydrogen atom, [H] | 4.375 |
| C-S | CC(C)(C)c1[c]csc1 + sulfanyl radical, [SH] | 3.782 |
| C-C | methyl radical, [CH3] + C[C](C)c1cscc1S | 3.369 |
| S-H | CC(C)(C)c1cscc1[S] + hydrogen atom, [H] | 3.343 |